**Dumbbell cut from silicon, H20Si16, heated, 1.5 ps at each temperature, calculated**

temperature (K)  bonds left from before heating  pieces  outcome
300              100%                            1       holds its shape
700              100%                            1       holds its shape
1100             100%                            1       holds its shape
1600             100%                            1       holds its shape
2200             100%                            1       holds its shape

Relaxed (Å):
Si (-8.03, -0.09, -2.77); Si (-8.01, 2.79, 0.12); Si (-6.20, -0.78, -4.05); Si (-6.94, 1.14, -1.12); Si (-6.15, 4.04, 0.81); Si (-5.36, -2.60, -2.84); Si (-5.48, -0.17, 0.17); Si (-5.61, 2.49, -2.48); Si (-5.31, 2.81, 2.62); Si (-4.11, -1.50, -1.20); Si (-4.55, 0.91, -3.83); Si (-4.09, 1.17, 1.49); Si (-4.52, 3.82, -0.90); Si (-2.85, -0.10, -2.59); Si (-2.82, 2.56, 0.09); Si (-1.50, 1.41, -1.44); H (-8.93, 0.83, -3.51); H (-8.81, -1.24, -2.28); H (-8.91, 3.55, -0.78); H (-8.79, 2.30, 1.28); H (-6.53, -1.11, -5.46); H (-6.46, 5.45, 1.16); H (-4.47, -3.46, -3.66); H (-6.46, -3.43, -2.29); H (-6.28, -1.06, 1.05); H (-6.54, 3.33, -3.29); H (-4.41, 3.61, 3.47); H (-6.41, 2.26, 3.45); H (-3.28, -2.39, -0.36); H (-4.08, 1.44, -5.13); H (-3.26, 0.31, 2.37); H (-4.04, 5.12, -1.42); H (-2.03, -0.96, -3.49); H (-1.99, 3.44, 0.95); H (-0.43, 0.67, -0.71); H (-0.85, 2.35, -2.38)

---

**Rocket cut from copper chloride, Cu11Cl11**

Root-mean-square spreads of the atoms along three axes (Å): as cut 5.2 × 1.8 × 1.5, relaxed 3.3 × 1.6 × 1.4

Energy released: 13.3 eV, ±2%

As cut (Å):
Cu -2.66 5.30 -2.65
Cl -1.35 -1.32 1.34
Cl -1.37 -1.37 6.64
Cl -1.35 1.33 -1.32
Cl -1.35 3.99 -3.99
Cu -0.01 -2.64 2.61
Cu -0.03 -2.64 7.97
Cu 0.01 0.02 -0.02
Cu 0.01 0.00 5.32
Cu 0.00 -0.01 10.58
Cu -0.04 2.66 -2.66
Cl 1.33 -1.35 -1.30
Cl 1.33 -1.33 4.01
Cl 1.30 -1.31 9.32
Cl 1.37 1.34 1.30
Cl 1.31 1.32 6.63
Cl 1.38 1.31 11.95
Cu 2.67 -0.01 -2.65
Cu 2.63 0.03 2.65
Cu 2.69 -0.01 7.94
Cu 2.64 0.03 13.26
Cl 3.98 1.29 -1.37

Relaxed (Å):
Cu 0.87 -0.67 -1.32
Cl -1.42 1.97 2.92
Cl -2.73 -0.79 5.90
Cl -0.95 0.06 -0.50
Cl 2.69 -1.31 -2.21
Cu -0.39 0.11 2.52
Cu -0.68 -1.36 5.93
Cu 0.45 1.51 0.23
Cu -2.03 0.70 4.54
Cu -0.17 1.53 8.10
Cu 3.42 -0.63 -0.34
Cl 0.43 -1.87 2.46
Cl 2.23 1.13 4.57
Cl 1.31 -2.10 6.17
Cl 1.81 3.05 0.77
Cl -1.18 2.71 6.63
Cl 0.90 0.43 9.57
Cu 2.25 -0.83 2.09
Cu 1.97 1.97 2.61
Cu 0.43 1.85 5.49
Cu 1.14 -0.81 7.86
Cl 4.17 -0.02 1.56